**Electron affinities of radicals, calculated (isolated molecules, 298.15 K, machine-learned potential, ±2 kJ/mol)**

radical: anion, electron affinity (kJ/mol)
CC([CH]C=O)Cc1ccccc1: CC([CH-]C=O)Cc1ccccc1, 191
CC([CH]C=O)N(C)C: CC([CH-]C=O)N(C)C, 192
CC(CC=O)CC[O]: CC(CC=O)CC[O-], 219
CC([CH]S(C)(=O)=O)CC=O: CC([CH-]S(C)(=O)=O)CC=O, 222
CC([CH]C=O)CCO: CC([CH-]C=O)CCO, 225
[CH2]S(=O)(=O)CC(C)CC=O: [CH2-]S(=O)(=O)CC(C)CC=O, 229
CC([CH]C=O)C[N+](=O)[O-]: CC([CH-]C=O)C[N+](=O)[O-], 235
CC([CH]C=O)CS(C)(=O)=O: CC([CH-]C=O)CS(C)(=O)=O, 239